Geometry of NC(=O)[C@]1([N+](=O)[O-])C[C@](CC(=O)c2nnc[nH]2)([N+](=O)[O-])CN[C@H]1N, C10H14N8O6 (calculated, gas phase, Å, at the energy minimum)

Rotational constants (GHz): 0.355, 0.206, 0.180

38
NC(=O)[C@]1([N+](=O)[O-])C[C@](CC(=O)c2nnc[nH]2)([N+](=O)[O-])CN[C@H]1N
C 1.0096 -0.7710 -2.6069
N -2.3653 -1.1477 -0.9191
H -2.0060 2.2210 3.4795
C 1.1327 -0.2093 1.9681
N -0.9495 0.6793 -2.4752
H -2.8335 -1.9551 -0.5268
H 0.2652 -3.0115 -1.0342
N -0.5260 -2.5698 -0.5839
N 0.1588 3.9854 1.9757
O -0.9215 -0.1644 3.2160
H 1.4403 1.2081 -2.9636
C -0.1781 1.9083 2.4748
C -0.1856 -0.3867 -1.7078
O 1.3346 -1.9348 -2.7317
O -0.6946 1.8511 -2.2412
C 0.2528 0.2150 -0.3707
O 2.4714 -2.4777 0.3000
C -0.0654 0.4482 2.6084
H 0.3078 -2.8023 1.3011
H -1.0353 -1.6693 1.2246
H -0.6458 0.6291 0.0869
C -1.1110 -1.6120 -1.4970
H -2.9627 -0.7749 -1.6444
C -0.1453 -2.0174 0.7031
H -1.6122 4.7220 2.8875
C -0.9710 3.8954 2.6395
N -1.2272 2.6104 2.9762
N 0.6643 2.7153 1.8710
H 2.4992 0.0480 -3.6858
H 1.4691 -1.0039 2.6343
C 0.8015 -0.8282 0.5978
H 0.9631 1.0253 -0.5042
N 1.6358 0.2554 -3.2159
H -1.2280 -2.1132 -2.4568
O -1.7421 0.2919 -3.3181
N 2.1740 -1.3131 0.1049
O 2.9041 -0.4770 -0.4033
H 1.9216 0.5300 1.8371